**Geometry (calculated, isolated molecules, Å, at the energy minimum)**

19
C8H7Cl2NO
H 2.445 1.678 -1.774
N -0.368 -2.273 0.968
O 0.240 -3.272 0.688
C -0.682 -1.415 -0.229
C 1.620 2.176 0.139
H 1.122 -0.406 -1.974
Cl 2.546 3.628 0.281
C -2.169 -1.124 -0.200
H -0.659 0.365 1.845
H -0.406 -1.965 -1.129
C 1.760 1.385 -0.993
Cl -3.115 -2.615 -0.438
C 1.012 0.219 -1.099
C 0.752 1.818 1.162
C 0.006 0.652 1.042
H -2.434 -0.435 -0.995
C 0.124 -0.153 -0.092
H 0.666 2.443 2.038
H -2.462 -0.707 0.760
SMILES: O=N[C@@H](CCl)c1ccc(Cl)cc1

16
C6H6ClNOS
H -0.923 -1.803 2.980
H -1.376 1.459 -1.473
C -0.230 -0.258 1.555
Cl 0.228 2.772 -2.587
S -0.278 -1.700 -0.555
O 2.764 1.249 -0.452
C 0.014 -0.185 0.210
C 0.508 1.000 -0.548
H 0.580 1.863 0.114
H -1.040 -3.458 0.943
N 1.898 0.662 -1.043
H -0.287 0.484 -2.483
H -0.098 0.583 2.219
C -0.672 -1.544 1.964
C -0.745 -2.423 0.922
C -0.343 1.299 -1.765
SMILES: O=N[C@@H](CCl)c1cccs1